Computed bond dissociation enthalpies (isolated molecules, 298.15 K, from a machine-learned potential, ±0.6 kcal/mol)

C=CCNC(=O)c1cccc(NC(C)=O)c1:

| bond | radicals formed | bond dissociation enthalpy (kcal/mol) |
| --- | --- | --- |
| C-C | vinyl radical, [CH]=C + [CH2]NC(=O)c1cccc(NC(C)=O)c1 | 93.1 |
| C-N | allyl radical, [CH2]C=C + CC(=O)Nc1cccc(C([NH])=O)c1 | 80.0 |
| C-N | C=CC[NH] + CC(=O)Nc1cccc([C]=O)c1 | 97.2 |
| C-C | C=CCN[C]=O + CC(=O)Nc1c[c]ccc1 | 101.9 |
| C-N | C=CCNC(=O)c1c[c]ccc1 + CC([NH])=O | 110.6 |
| C-N | C=CCNC(=O)c1cccc([NH])c1 + acetyl radical, C[C]=O | 83.8 |
| C-C | C=CCNC(=O)c1cccc(N[C]=O)c1 + methyl radical, [CH3] | 88.4 |
| C-H | [CH]=CCNC(=O)c1cccc(NC(C)=O)c1 + hydrogen atom, [H] | 111.1 |
| C-H | C=[C]CNC(=O)c1cccc(NC(C)=O)c1 + hydrogen atom, [H] | 109.4 |
| C-H | C=C[CH]NC(=O)c1cccc(NC(C)=O)c1 + hydrogen atom, [H] | 79.2 |
| N-H | C=CC[N]C(=O)c1cccc(NC(C)=O)c1 + hydrogen atom, [H] | 107.1 |
| C-H | C=CCNC(=O)c1[c]ccc(NC(C)=O)c1 + hydrogen atom, [H] | 111.6 |
| C-H | C=CCNC(=O)c1c[c]cc(NC(C)=O)c1 + hydrogen atom, [H] | 112.9 |
| C-H | C=CCNC(=O)c1cc[c]c(NC(C)=O)c1 + hydrogen atom, [H] | 113.1 |
| N-H | C=CCNC(=O)c1cccc([N]C(C)=O)c1 + hydrogen atom, [H] | 96.7 |
| C-H | [CH2]C(=O)Nc1cccc(C(=O)NCC=C)c1 + hydrogen atom, [H] | 97.9 |
| C-H | C=CCNC(=O)c1[c]c(NC(C)=O)ccc1 + hydrogen atom, [H] | 110.2 |

C=CCNC(=O)c1cccc(O)c1:

| bond | radicals formed | bond dissociation enthalpy (kcal/mol) |
| --- | --- | --- |
| C-C | vinyl radical, [CH]=C + [CH2]NC(=O)c1cccc(O)c1 | 93.3 |
| C-N | allyl radical, [CH2]C=C + [NH]C(=O)c1cccc(O)c1 | 79.8 |
| C-N | C=CC[NH] + O=[C]c1cccc(O)c1 | 96.9 |
| C-C | C=CCN[C]=O + Oc1c[c]ccc1 | 101.6 |
| C-O | C=CCNC(=O)c1c[c]ccc1 + hydroxyl radical, [OH] | 112.1 |
| C-H | [CH]=CCNC(=O)c1cccc(O)c1 + hydrogen atom, [H] | 111.0 |
| C-H | C=[C]CNC(=O)c1cccc(O)c1 + hydrogen atom, [H] | 109.3 |
| C-H | C=C[CH]NC(=O)c1cccc(O)c1 + hydrogen atom, [H] | 79.7 |
| N-H | C=CC[N]C(=O)c1cccc(O)c1 + hydrogen atom, [H] | 106.9 |
| C-H | C=CCNC(=O)c1[c]ccc(O)c1 + hydrogen atom, [H] | 111.9 |
| C-H | C=CCNC(=O)c1c[c]cc(O)c1 + hydrogen atom, [H] | 112.9 |
| C-H | C=CCNC(=O)c1cc[c]c(O)c1 + hydrogen atom, [H] | 114.2 |
| O-H | C=CCNC(=O)c1cccc([O])c1 + hydrogen atom, [H] | 88.5 |
| C-H | C=CCNC(=O)c1[c]c(O)ccc1 + hydrogen atom, [H] | 112.7 |

C=CCNC(=O)c1cccc(OC(C)=O)c1:

| bond | radicals formed | bond dissociation enthalpy (kcal/mol) |
| --- | --- | --- |
| C-C | vinyl radical, [CH]=C + [CH2]NC(=O)c1cccc(OC(C)=O)c1 | 92.8 |
| C-N | allyl radical, [CH2]C=C + CC(=O)Oc1cccc(C([NH])=O)c1 | 79.7 |
| C-N | C=CC[NH] + CC(=O)Oc1cccc([C]=O)c1 | 96.8 |
| C-C | C=CCN[C]=O + CC(=O)Oc1c[c]ccc1 | 101.2 |
| C-O | C=CCNC(=O)c1c[c]ccc1 + CC([O])=O | 99.9 |
| C-O | C=CCNC(=O)c1cccc([O])c1 + acetyl radical, C[C]=O | 76.4 |
| C-C | C=CCNC(=O)c1cccc(O[C]=O)c1 + methyl radical, [CH3] | 93.5 |
| C-H | [CH]=CCNC(=O)c1cccc(OC(C)=O)c1 + hydrogen atom, [H] | 111.0 |
| C-H | C=[C]CNC(=O)c1cccc(OC(C)=O)c1 + hydrogen atom, [H] | 108.8 |
| C-H | C=C[CH]NC(=O)c1cccc(OC(C)=O)c1 + hydrogen atom, [H] | 78.5 |
| N-H | C=CC[N]C(=O)c1cccc(OC(C)=O)c1 + hydrogen atom, [H] | 106.7 |
| C-H | C=CCNC(=O)c1[c]ccc(OC(C)=O)c1 + hydrogen atom, [H] | 111.5 |
| C-H | C=CCNC(=O)c1c[c]cc(OC(C)=O)c1 + hydrogen atom, [H] | 112.5 |
| C-H | C=CCNC(=O)c1cc[c]c(OC(C)=O)c1 + hydrogen atom, [H] | 113.7 |
| C-H | [CH2]C(=O)Oc1cccc(C(=O)NCC=C)c1 + hydrogen atom, [H] | 98.5 |
| C-H | C=CCNC(=O)c1[c]c(OC(C)=O)ccc1 + hydrogen atom, [H] | 110.3 |

C=CCNC(=O)c1cccc(SC)c1:

| bond | radicals formed | bond dissociation enthalpy (kcal/mol) |
| --- | --- | --- |
| C-C | vinyl radical, [CH]=C + [CH2]NC(=O)c1cccc(SC)c1 | 93.2 |
| C-N | allyl radical, [CH2]C=C + CSc1cccc(C([NH])=O)c1 | 79.5 |
| C-N | C=CC[NH] + CSc1cccc([C]=O)c1 | 96.6 |
| C-C | C=CCN[C]=O + CSc1c[c]ccc1 | 101.3 |
| C-S | C=CCNC(=O)c1c[c]ccc1 + C[S] | 86.9 |
| C-S | C=CCNC(=O)c1cccc([S])c1 + methyl radical, [CH3] | 67.9 |
| C-H | [CH]=CCNC(=O)c1cccc(SC)c1 + hydrogen atom, [H] | 111.5 |
| C-H | C=[C]CNC(=O)c1cccc(SC)c1 + hydrogen atom, [H] | 109.2 |
| C-H | C=C[CH]NC(=O)c1cccc(SC)c1 + hydrogen atom, [H] | 78.9 |
| N-H | C=CC[N]C(=O)c1cccc(SC)c1 + hydrogen atom, [H] | 106.4 |
| C-H | C=CCNC(=O)c1[c]ccc(SC)c1 + hydrogen atom, [H] | 111.4 |
| C-H | C=CCNC(=O)c1c[c]cc(SC)c1 + hydrogen atom, [H] | 112.7 |
| C-H | C=CCNC(=O)c1cc[c]c(SC)c1 + hydrogen atom, [H] | 112.8 |
| C-H | [CH2]Sc1cccc(C(=O)NCC=C)c1 + hydrogen atom, [H] | 94.5 |
| C-H | C=CCNC(=O)c1[c]c(SC)ccc1 + hydrogen atom, [H] | 111.9 |

C=CCNC(=O)c1cccc([N+](=O)[O-])c1:

| bond | radicals formed | bond dissociation enthalpy (kcal/mol) |
| --- | --- | --- |
| C-C | vinyl radical, [CH]=C + [CH2]NC(=O)c1cccc([N+](=O)[O-])c1 | 93.6 |
| C-N | allyl radical, [CH2]C=C + [NH]C(=O)c1cccc([N+](=O)[O-])c1 | 80.6 |
| C-N | C=CC[NH] + O=[C]c1cccc([N+](=O)[O-])c1 | 98.1 |
| C-C | C=CCN[C]=O + O=[N+]([O-])c1c[c]ccc1 | 101.4 |
| C-H | [CH]=CCNC(=O)c1cccc([N+](=O)[O-])c1 + hydrogen atom, [H] | 111.7 |
| C-H | C=[C]CNC(=O)c1cccc([N+](=O)[O-])c1 + hydrogen atom, [H] | 109.3 |
| C-H | C=C[CH]NC(=O)c1cccc([N+](=O)[O-])c1 + hydrogen atom, [H] | 79.5 |
| N-H | C=CC[N]C(=O)c1cccc([N+](=O)[O-])c1 + hydrogen atom, [H] | 106.9 |
| C-H | C=CCNC(=O)c1[c]ccc([N+](=O)[O-])c1 + hydrogen atom, [H] | 112.3 |
| C-H | C=CCNC(=O)c1c[c]cc([N+](=O)[O-])c1 + hydrogen atom, [H] | 113.6 |
| C-H | C=CCNC(=O)c1cc[c]c([N+](=O)[O-])c1 + hydrogen atom, [H] | 115.8 |
| C-H | C=CCNC(=O)c1[c]c([N+](=O)[O-])ccc1 + hydrogen atom, [H] | 113.5 |
| C-N | C=CCNC(=O)c1c[c]ccc1 + O=[N+][O-] | 73.3 |

C=Cc1cccc(C(=O)NCBr)c1:

| bond | radicals formed | bond dissociation enthalpy (kcal/mol) |
| --- | --- | --- |
| C-C | vinyl radical, [CH]=C + O=C(NCBr)c1c[c]ccc1 | 116.3 |
| C-C | C=Cc1c[c]ccc1 + O=[C]NCBr | 102.6 |
| C-N | C=Cc1cccc([C]=O)c1 + [NH]CBr | 96.0 |
| C-N | C=Cc1cccc(C([NH])=O)c1 + [CH2]Br | 94.3 |
| C-Br | [CH2]NC(=O)c1cccc(C=C)c1 + bromine atom, [Br] | 64.0 |
| C-H | [CH]=Cc1cccc(C(=O)NCBr)c1 + hydrogen atom, [H] | 112.1 |
| C-H | C=[C]c1cccc(C(=O)NCBr)c1 + hydrogen atom, [H] | 103.4 |
| C-H | C=Cc1[c]ccc(C(=O)NCBr)c1 + hydrogen atom, [H] | 112.4 |
| C-H | C=Cc1c[c]cc(C(=O)NCBr)c1 + hydrogen atom, [H] | 113.0 |
| C-H | C=Cc1cc[c]c(C(=O)NCBr)c1 + hydrogen atom, [H] | 111.1 |
| N-H | C=Cc1cccc(C(=O)[N]CBr)c1 + hydrogen atom, [H] | 107.1 |
| C-H | C=Cc1cccc(C(=O)N[CH]Br)c1 + hydrogen atom, [H] | 95.5 |
| C-H | C=Cc1[c]c(C(=O)NCBr)ccc1 + hydrogen atom, [H] | 111.1 |

C=Cc1cccc(C(=O)NCC(=O)OC)c1:

| bond | radicals formed | bond dissociation enthalpy (kcal/mol) |
| --- | --- | --- |
| C-C | vinyl radical, [CH]=C + COC(=O)CNC(=O)c1c[c]ccc1 | 116.1 |
| C-C | C=Cc1c[c]ccc1 + COC(=O)CN[C]=O | 102.1 |
| C-N | C=Cc1cccc([C]=O)c1 + COC(=O)C[NH] | 97.0 |
| C-N | C=Cc1cccc(C([NH])=O)c1 + [CH2]C(=O)OC | 91.2 |
| C-C | [CH2]NC(=O)c1cccc(C=C)c1 + CO[C]=O | 87.2 |
| C-O | C=Cc1cccc(C(=O)NC[C]=O)c1 + methoxy radical, C[O] | 102.3 |
| C-O | C=Cc1cccc(C(=O)NCC([O])=O)c1 + methyl radical, [CH3] | 90.1 |
| C-H | [CH]=Cc1cccc(C(=O)NCC(=O)OC)c1 + hydrogen atom, [H] | 112.0 |
| C-H | C=[C]c1cccc(C(=O)NCC(=O)OC)c1 + hydrogen atom, [H] | 103.6 |
| C-H | C=Cc1[c]ccc(C(=O)NCC(=O)OC)c1 + hydrogen atom, [H] | 112.4 |
| C-H | C=Cc1c[c]cc(C(=O)NCC(=O)OC)c1 + hydrogen atom, [H] | 112.9 |
| C-H | C=Cc1cc[c]c(C(=O)NCC(=O)OC)c1 + hydrogen atom, [H] | 111.5 |
| N-H | C=Cc1cccc(C(=O)[N]CC(=O)OC)c1 + hydrogen atom, [H] | 108.8 |
| C-H | C=Cc1cccc(C(=O)N[CH]C(=O)OC)c1 + hydrogen atom, [H] | 83.9 |
| C-H | [CH2]OC(=O)CNC(=O)c1cccc(C=C)c1 + hydrogen atom, [H] | 99.9 |
| C-H | C=Cc1[c]c(C(=O)NCC(=O)OC)ccc1 + hydrogen atom, [H] | 112.8 |

C=Cc1cccc(C(=O)NCC(C)(C)C)c1:

| bond | radicals formed | bond dissociation enthalpy (kcal/mol) |
| --- | --- | --- |
| C-C | vinyl radical, [CH]=C + CC(C)(C)CNC(=O)c1c[c]ccc1 | 116.0 |
| C-C | C=Cc1c[c]ccc1 + CC(C)(C)CN[C]=O | 101.1 |
| C-N | C=Cc1cccc([C]=O)c1 + CC(C)(C)C[NH] | 96.4 |
| C-N | C=Cc1cccc(C([NH])=O)c1 + [CH2]C(C)(C)C | 96.0 |
| C-C | [CH2]NC(=O)c1cccc(C=C)c1 + tert-butyl radical, C[C](C)C | 81.2 |
| C-C | C=Cc1cccc(C(=O)NC[C](C)C)c1 + methyl radical, [CH3] | 88.2 |
| C-H | [CH]=Cc1cccc(C(=O)NCC(C)(C)C)c1 + hydrogen atom, [H] | 110.8 |
| C-H | C=[C]c1cccc(C(=O)NCC(C)(C)C)c1 + hydrogen atom, [H] | 103.5 |
| C-H | C=Cc1[c]ccc(C(=O)NCC(C)(C)C)c1 + hydrogen atom, [H] | 112.4 |
| C-H | C=Cc1c[c]cc(C(=O)NCC(C)(C)C)c1 + hydrogen atom, [H] | 112.7 |
| C-H | C=Cc1cc[c]c(C(=O)NCC(C)(C)C)c1 + hydrogen atom, [H] | 110.8 |
| N-H | C=Cc1cccc(C(=O)[N]CC(C)(C)C)c1 + hydrogen atom, [H] | 105.6 |
| C-H | C=Cc1cccc(C(=O)N[CH]C(C)(C)C)c1 + hydrogen atom, [H] | 94.1 |
| C-H | [CH2]C(C)(C)CNC(=O)c1cccc(C=C)c1 + hydrogen atom, [H] | 101.9 |
| C-H | C=Cc1[c]c(C(=O)NCC(C)(C)C)ccc1 + hydrogen atom, [H] | 110.1 |